**Bond dissociation enthalpy by substituent, calculated (isolated molecules, 298.15 K, machine-learned potential, ±0.6 kcal/mol)**

substituent: molecule; product; bond dissociation enthalpy (kcal/mol)
- tert-butyl: CC(C)(C)c1cccc2ccc(CO)cc12; CC(C)(C)c1c[c]cc2ccc(CO)cc12 + [H]; 112.5
- cyclopropyl: OCc1ccc2cccc(C3CC3)c2c1; OCc1ccc2c[c]cc(C3CC3)c2c1 + [H]; 112.6
- H: OCc1ccc2ccccc2c1; OCc1ccc2c[c]ccc2c1 + [H]; 112.8
- mercapto: OCc1ccc2cccc(S)c2c1; OCc1ccc2c[c]cc(S)c2c1 + [H]; 112.9
- fluoro: OCc1ccc2cccc(F)c2c1; OCc1ccc2c[c]cc(F)c2c1 + [H]; 113.2
- carboxy: O=C(O)c1cccc2ccc(CO)cc12; O=C(O)c1c[c]cc2ccc(CO)cc12 + [H]; 113.3
- trifluoromethyl: OCc1ccc2cccc(C(F)(F)F)c2c1; OCc1ccc2c[c]cc(C(F)(F)F)c2c1 + [H]; 113.5
- nitro: O=[N+]([O-])c1cccc2ccc(CO)cc12; O=[N+]([O-])c1c[c]cc2ccc(CO)cc12 + [H]; 113.8

- bromo: O=[N+]([O-])[SiH2]OCBr; O=[N+]([O-])[SiH2] + [O]CBr; 116.9
- H: CO[SiH2][N+](=O)[O-]; C[O] + O=[N+]([O-])[SiH2]; 119.1
- phenoxy: O=[N+]([O-])[SiH2]OCOc1ccccc1; O=[N+]([O-])[SiH2] + [O]COc1ccccc1; 119.3
- difluoromethyl: O=[N+]([O-])[SiH2]OCC(F)F; O=[N+]([O-])[SiH2] + [O]CC(F)F; 119.8
- 4-fluorophenyl: O=[N+]([O-])[SiH2]OCc1ccc(F)cc1; O=[N+]([O-])[SiH2] + [O]Cc1ccc(F)cc1; 120.6
- nitro: O=[N+]([O-])CO[SiH2][N+](=O)[O-]; [O]C[N+](=O)[O-] + O=[N+]([O-])[SiH2]; 120.8
- aminomethyl: NCCO[SiH2][N+](=O)[O-]; NCC[O] + O=[N+]([O-])[SiH2]; 123.7

- tert-butyl: CC(C)(C)CC(=O)C(=O)CCN; CC(C)(C)CC(=O)[C]=O + [CH2]CN; 84.7
- isopropenyl: C=C(C)CC(=O)C(=O)CCN; C=C(C)CC(=O)[C]=O + [CH2]CN; 84.7
- fluoro: NCCC(=O)C(=O)CF; [CH2]CN + O=[C]C(=O)CF; 85.0
- 4-aminophenyl: NCCC(=O)C(=O)Cc1ccc(N)cc1; [CH2]CN + Nc1ccc(CC(=O)[C]=O)cc1; 85.2
- H: CC(=O)C(=O)CCN; CC(=O)[C]=O + [CH2]CN; 85.5
- benzyl: NCCC(=O)C(=O)CCc1ccccc1; [CH2]CN + O=[C]C(=O)CCc1ccccc1; 85.8
- dihydroxyboryl: NCCC(=O)C(=O)CB(O)O; [CH2]CN + O=[C]C(=O)CB(O)O; 88.4